## Calculated conformers (gas phase, atoms numbered as in the SMILES, hydrogens last, from a machine-learned potential, ±0.1 kcal/mol)

### C=COCC#N

conformer: shape | relative energy (kcal/mol)
1: C1-C2-O3-C4 -3°; C2-O3-C4-C5 72° | 0.00
2: C1-C2-O3-C4 0°; C2-O3-C4-C5 180° | 0.48
3: C1-C2-O3-C4 167°; C2-O3-C4-C5 66° | 1.99
4: C1-C2-O3-C4 167°; C2-O3-C4-C5 176° | 3.12

### C=COCCO

1: C1-C2-O3-C4 0°; C2-O3-C4-C5 -178°; O3-C4-C5-O6 63°; C4-C5-O6-H14 -55° | 0.00
2: C1-C2-O3-C4 0°; C2-O3-C4-C5 83°; O3-C4-C5-O6 61°; C4-C5-O6-H14 -53° | 1.66
3: C1-C2-O3-C4 -170°; C2-O3-C4-C5 -171°; O3-C4-C5-O6 62°; C4-C5-O6-H14 -54° | 2.09
4: C1-C2-O3-C4 0°; C2-O3-C4-C5 -180°; O3-C4-C5-O6 -180°; C4-C5-O6-H14 -179° | 2.19
5: C1-C2-O3-C4 -1°; C2-O3-C4-C5 -179°; O3-C4-C5-O6 179°; C4-C5-O6-H14 -72° | 2.32

### C=COCCc1ccccc1

1: C1-C2-O3-C4 0°; C2-O3-C4-C5 -180°; O3-C4-C5-C6 180°; C4-C5-C6-C7 -89° | 0.00
2: C1-C2-O3-C4 0°; C2-O3-C4-C5 179°; O3-C4-C5-C6 -67°; C4-C5-C6-C7 86° | 0.41
3: C1-C2-O3-C4 -2°; C2-O3-C4-C5 -80°; O3-C4-C5-C6 -178°; C4-C5-C6-C7 86° | 1.09
4: C1-C2-O3-C4 1°; C2-O3-C4-C5 79°; O3-C4-C5-C6 63°; C4-C5-C6-C7 -84° | 1.61
5: C1-C2-O3-C4 -160°; C2-O3-C4-C5 77°; O3-C4-C5-C6 178°; C4-C5-C6-C7 90° | 2.32

### C=COCNC(C)=O

1: C1-C2-O3-C4 -2°; C2-O3-C4-N5 -77°; O3-C4-N5-C6 119°; C4-N5-C6-C7 -178° | 0.00
2: C1-C2-O3-C4 -166°; C2-O3-C4-N5 70°; O3-C4-N5-C6 -97°; C4-N5-C6-C7 172° | 0.51
3: C1-C2-O3-C4 -1°; C2-O3-C4-N5 -179°; O3-C4-N5-C6 -75°; C4-N5-C6-C7 -15° | 1.75
4: C1-C2-O3-C4 1°; C2-O3-C4-N5 179°; O3-C4-N5-C6 177°; C4-N5-C6-C7 178° | 2.82
5: C1-C2-O3-C4 -159°; C2-O3-C4-N5 71°; O3-C4-N5-C6 70°; C4-N5-C6-C7 14° | 3.20

### C=COCO

1: C1-C2-O3-C4 -9°; C2-O3-C4-O5 73°; O3-C4-O5-H11 64° | 0.00
2: C1-C2-O3-C4 -176°; C2-O3-C4-O5 68°; O3-C4-O5-H11 63° | 0.49
3: C1-C2-O3-C4 3°; C2-O3-C4-O5 75°; O3-C4-O5-H11 -66° | 0.70
4: C1-C2-O3-C4 2°; C2-O3-C4-O5 -179°; O3-C4-O5-H11 -64° | 1.21
5: C1-C2-O3-C4 155°; C2-O3-C4-O5 -79°; O3-C4-O5-H11 71° | 2.10

### C=COCOC

1: C1-C2-O3-C4 -9°; C2-O3-C4-O5 71°; O3-C4-O5-C6 64° | 0.00
2: C1-C2-O3-C4 -172°; C2-O3-C4-O5 66°; O3-C4-O5-C6 65° | 0.48
3: C1-C2-O3-C4 1°; C2-O3-C4-O5 -180°; O3-C4-O5-C6 -68° | 1.38
4: C1-C2-O3-C4 9°; C2-O3-C4-O5 -76°; O3-C4-O5-C6 -178° | 3.21
5: C1-C2-O3-C4 -4°; C2-O3-C4-O5 105°; O3-C4-O5-C6 -72° | 3.30